# Bond strengths (computed, gas phase, 298.15 K, some bonds left out, from a machine-learned potential, ±0.4 kcal/mol)

## C=CCOC

| bond | radicals formed | bond dissociation enthalpy (kcal/mol) |
| --- | --- | --- |
| C-O | allyl radical, [CH2]C=C + methoxy radical, C[O] | 70.3 |
| C-H | C=C[CH]OC + hydrogen atom, [H] | 80.6 |
| C-O | C=CC[O] + methyl radical, [CH3] | 83.9 |
| C-H | [CH2]OCC=C + hydrogen atom, [H] | 96.3 |
| C-C | vinyl radical, [CH]=C + [CH2]OC | 96.6 |
| C-H | C=[C]COC + hydrogen atom, [H] | 109.1 |
| C-H | [CH]=CCOC + hydrogen atom, [H] | 111.3 |

## C=CN

| bond | radicals formed | bond dissociation enthalpy (kcal/mol) |
| --- | --- | --- |
| N-H | C=C[NH] + hydrogen atom, [H] | 88.6 |
| C-N | vinyl radical, [CH]=C + amino radical, [NH2] | 102.1 |
| C-H | C=[C]N + hydrogen atom, [H] | 107.1 |
| C-H | [CH]=CN + hydrogen atom, [H] | 112.8 |

## C=CN[N+](=O)[O-]

| bond | radicals formed | bond dissociation enthalpy (kcal/mol) |
| --- | --- | --- |
| N-N | C=C[NH] + O=[N+][O-] | 34.9 |
| N-H | C=C[N][N+](=O)[O-] + hydrogen atom, [H] | 88.2 |
| C-N | vinyl radical, [CH]=C + [NH][N+](=O)[O-] | 103.0 |
| C-H | C=[C]N[N+](=O)[O-] + hydrogen atom, [H] | 110.5 |
| C-H | [CH]=CN[N+](=O)[O-] + hydrogen atom, [H] | 113.3 |

## methyl vinyl ether, C=COC

| bond | radicals formed | bond dissociation enthalpy (kcal/mol) |
| --- | --- | --- |
| C-O | C=C[O] + methyl radical, [CH3] | 64.1 |
| C-H | [CH2]OC=C + hydrogen atom, [H] | 98.5 |
| C-O | vinyl radical, [CH]=C + methoxy radical, C[O] | 101.1 |
| C-H | C=[C]OC + hydrogen atom, [H] | 109.9 |
| C-H | [CH]=COC + hydrogen atom, [H] | 112.9 |

## C=CON=O

| bond | radicals formed | bond dissociation enthalpy (kcal/mol) |
| --- | --- | --- |
| N-O | C=C[O] + [N]=O | 18.7 |
| C-O | vinyl radical, [CH]=C + [O]N=O | 72.2 |
| C-H | [CH]=CON=O + hydrogen atom, [H] | 114.4 |

## C=COO

| bond | radicals formed | bond dissociation enthalpy (kcal/mol) |
| --- | --- | --- |
| O-O | C=C[O] + hydroxyl radical, [OH] | 21.8 |
| C-O | vinyl radical, [CH]=C + [O]O | 82.8 |
| O-H | C=CO[O] + hydrogen atom, [H] | 87.1 |
| C-H | [CH]=COO + hydrogen atom, [H] | 114.2 |